Computed reaction energies (isolated molecules, 298.15 K, ±3 kJ/mol):

{"reaction": "C#CCC(N)CC(=O)O + methane (C) ⇌ ethylacetylene (C#CCC) + NCCC(=O)O", "heat_of_reaction_kj_per_mol": 25.9}
{"reaction": "C#CCC(N)CC(=O)O ⇌ C#CCC(C)N + carbon dioxide (O=C=O)", "heat_of_reaction_kj_per_mol": -25.6}
{"reaction": "C#CCC(N)CC(=O)O + methylamine (CN) ⇌ C#CCC(N)CC(=O)NC + water (O)", "heat_of_reaction_kj_per_mol": -31.4}
{"reaction": "C#CCC(N)CC(=O)O + chlorine (ClCl) ⇌ C#CC(Cl)C(N)CC(=O)O + hydrogen chloride (Cl)", "heat_of_reaction_kj_per_mol": -111.5}
{"reaction": "C#CCC(N)CC(=O)O + methanol (CO) ⇌ C#CCC(N)CC(=O)OC + water (O)", "heat_of_reaction_kj_per_mol": -21.2}
{"reaction": "C#CCC(N)CC(=O)O + methane (C) ⇌ C#CCC(C)N + acetic acid (CC(=O)O)", "heat_of_reaction_kj_per_mol": 12.5}
{"reaction": "C#CCC(N)CC(=O)O + hydrogen ([H][H]) ⇌ C=CCC(N)CC(=O)O", "heat_of_reaction_kj_per_mol": -169.0}
{"reaction": "C#CCC(N)CC(=O)O + chlorine (ClCl) ⇌ C#CCC(N)C(Cl)C(=O)O + hydrogen chloride (Cl)", "heat_of_reaction_kj_per_mol": -112.1}